## Computed bond dissociation enthalpies of COC(=O)CC(N=O)[N+](=O)[O-] (isolated molecules, 298.15 K, some bonds left out, ±2 kJ/mol)

bond	radicals formed	bond dissociation enthalpy (kJ/mol)
C-O	[CH3] + [O]C(=O)CC(N=O)[N+](=O)[O-]	381.0
C-O	C[O] + O=[C]CC(N=O)[N+](=O)[O-]	427.8
C-C	[CH2]C(=O)OC + O=N[CH][N+](=O)[O-]	242.5
C-N	COC(=O)C[CH][N+](=O)[O-] + [N]=O	138.3
C-H	[CH2]OC(=O)CC(N=O)[N+](=O)[O-] + [H]	419.8
C-H	COC(=O)C[C](N=O)[N+](=O)[O-] + [H]	297.5
C-N	COC(=O)C[CH]N=O + O=[N+][O-]	108.7